**Calculated geometry (isolated molecules, Å, at the energy minimum)**

**C=CCC(=O)/C=C\C(O)O, C7H10O3**

Rotational constants (GHz): 3.659, 0.566, 0.531

20
C=CCC(=O)/C=C\C(O)O
H 0.9410 -1.7017 2.4034
C -0.6105 -0.0503 -2.6000
C -1.2698 0.8761 -1.6128
C -0.2013 -0.0903 0.4222
H 2.4299 0.8541 3.2079
H -0.8308 0.2257 2.3978
C -1.0889 0.8571 -0.2860
H -0.6077 -0.1953 -4.5036
H -1.5982 1.5892 0.3275
O 0.2296 -1.1071 -0.0963
O -0.8985 0.4606 -3.8655
C 2.2136 -0.2029 3.1227
H -1.9354 1.6094 -2.0504
H 0.4457 1.3078 1.8983
H 0.4705 -0.0756 -2.4228
C 0.1225 0.2654 1.8574
O -1.1206 -1.3585 -2.5310
C 1.1284 -0.6393 2.4883
H 2.9146 -0.8905 3.5718
H -0.7341 -1.7338 -1.7287

**O=C(CCC(=O)OC(F)(F)F)Cc1ccccc1, C12H11F3O3**

Rotational constants (GHz): 1.410, 0.143, 0.141

29
O=C(CCC(=O)OC(F)(F)F)Cc1ccccc1
O 0.7843 -1.6538 0.9757
C -0.2774 0.4521 0.6466
H -1.2352 0.3863 0.1268
C 0.5647 -0.7344 0.2195
F 1.3191 0.2995 6.2557
H -2.8901 -0.0641 -4.7465
H -0.9088 -0.4648 2.5023
C 0.8114 0.7029 2.8613
C -0.4862 0.4720 2.1458
H -2.6440 -2.1982 -3.5164
C 1.7231 0.6172 5.0380
O 0.6458 0.4443 4.2115
C 1.1060 -0.7159 -1.1960
F 2.1430 1.8727 5.0498
H 1.8211 0.1068 -1.2630
H -0.7985 -2.4918 -1.9045
H -1.1682 1.2709 2.4412
H 1.6404 -1.6511 -1.3516
H 0.5732 1.4701 -2.7475
H -1.2705 1.7683 -4.3613
C -1.1733 0.8361 -3.8231
O 1.8372 1.0768 2.3850
H 0.2013 1.3688 0.3002
F 2.7342 -0.1669 4.7102
C -1.9436 -1.3923 -3.3489
C 0.0111 -0.5287 -2.2147
C -0.9044 -1.5577 -2.4420
C -2.0816 -0.1927 -4.0411
C -0.1339 0.6675 -2.9131

**CCCOC(=O)/C=C\c1ccc(F)cc1, C12H13FO2**

Rotational constants (GHz): 2.111, 0.198, 0.185

28
CCCOC(=O)/C=C\c1ccc(F)cc1
C -1.5195 3.0849 1.8726
C 0.2878 -3.2885 -3.5814
C -0.2310 1.1202 2.3946
C -1.5822 3.4272 3.2149
H 2.3321 -3.6499 -2.9957
H -2.0995 4.3117 3.5544
H -2.0026 3.7236 1.1452
H -1.4187 2.4739 -0.5338
O 0.8539 -0.8556 0.4776
H -0.5616 0.9100 -1.8992
C -0.8472 1.9341 1.4332
H 0.2903 0.2318 2.0812
H 0.3908 -3.7054 -4.5815
C 1.6299 -2.8156 -3.0421
F -1.0065 2.9135 5.4297
H -0.4214 -2.4645 -3.6288
C 0.4572 -0.4288 -0.5820
C 1.5251 -2.2289 -1.6544
O 0.7252 -1.0382 -1.7523
C -0.8621 1.7019 -0.0118
C -0.3549 0.7724 -0.8472
C -0.2863 1.4509 3.7411
H 2.4990 -1.9611 -1.2465
H 0.1849 0.8313 4.4895
H 1.0451 -2.9182 -0.9594
H 2.0660 -2.0697 -3.7079
C -0.9583 2.5969 4.1272
H -0.1357 -4.0597 -2.9374

**CC#Cn1nnc([P@@](C)[C@H](/C=N/c2nc[nH]n2)C(=O)O)n1, C10H11N8O2P**

Rotational constants (GHz): 0.316, 0.218, 0.155

32
CC#Cn1nnc([P@@](C)[C@H](/C=N/c2nc[nH]n2)C(=O)O)n1
N 1.1195 -1.9410 1.0156
H 1.0407 -5.0226 4.3108
H -0.8421 2.1067 -1.6648
H 1.5602 1.7444 -3.3486
N -4.1063 -0.4878 -0.3155
N 0.5218 -2.3560 -0.1082
C 0.9735 2.1573 -0.3936
C 0.9602 -3.2297 3.2186
P 2.2424 0.9830 -1.1760
H 2.1959 0.0940 -3.4059
C 0.8720 -3.9606 4.4758
C -3.9904 0.1082 -1.5136
C 1.5456 0.7727 -2.8566
N -1.0283 0.9383 0.0464
H -4.8514 -1.0545 0.0447
H -0.1085 -3.8298 4.9282
C 1.3010 3.5332 -0.8948
O 0.9294 3.9888 -1.9468
N -3.0108 -0.2547 0.4376
C 1.0347 -2.6223 2.1851
C -0.4153 1.7449 -0.7304
H 0.5363 0.3688 -2.8566
O 2.1004 4.2015 -0.0465
N 1.8086 -0.8100 0.8720
H 2.2988 5.0479 -0.4678
H 1.6250 -3.5969 5.1713
H -4.7439 0.0494 -2.2796
N 0.8117 -1.4677 -1.0104
N -2.8448 0.7457 -1.5914
C -2.2804 0.4954 -0.3718
C 1.5904 -0.5273 -0.4042
H 1.1542 2.0807 0.6770